Reaction energies (calculated, gas phase, 298.15 K, ±0.02 eV)

reaction                                                                                 type                                              ΔH (eV)  Gibbs energy of reaction (eV)
CCC(O)CC(=O)OC + chlorine (ClCl) -> COC(=O)CC(O)C(C)Cl + hydrogen chloride (Cl)          chlorination of a saturated carbon                -1.371   -1.336
CCC(O)CC(=O)OC + methane (C) -> CCC(=O)OC + 1-propanol (CCCO)                            exchange of groups with methane                   0.356    0.220
CCC(O)CC(=O)OC -> CCC(=O)CC(=O)OC + hydrogen ([H][H])                                    loss of hydrogen from the alcohol                 0.742    0.324
CCC(O)CC(=O)OC + chlorine (ClCl) -> CCC(O)C(Cl)C(=O)OC + hydrogen chloride (Cl)          chlorination of a saturated carbon                -1.138   -1.115
CCC(O)CC(=O)OC -> CCC=CC(=O)OC + water (O)                                               loss of water                                     0.465    -0.041
CCC(O)CC(=O)OC + water (O) -> CCC(O)CC(=O)O + methanol (CO)                              hydrolysis of the C(=O)-O bond                    0.182    0.125
CCC(O)CC(=O)OC -> CC=CCC(=O)OC + water (O)                                               loss of water                                     0.534    0.008
CCC(O)CC(=O)OC + methane (C) -> CCC(O)CC + methyl formate (COC=O)                        exchange of groups with methane                   0.493    0.382
CCC(O)CC(N)=O -> CCC(=O)CC(N)=O + hydrogen ([H][H])                                      loss of hydrogen from the alcohol                 0.675    0.291
CCC(O)CC(N)=O -> CC=CCC(N)=O + water (O)                                                 loss of water                                     0.556    0.041
CCC(O)CC(N)=O + methane (C) -> CCC(N)=O + 1-propanol (CCCO)                              exchange of groups with methane                   0.432    0.286
CCC(O)CC(N)=O + chlorine (ClCl) -> CCC(O)C(Cl)C(N)=O + hydrogen chloride (Cl)            chlorination of a saturated carbon                -1.201   -1.137
CCC(O)CC(N)=O + methane (C) -> CCC(O)CC + formamide (NC=O)                               exchange of groups with methane                   0.515    0.405
CCC(O)CC(N)=O + water (O) -> CCC(O)CC(=O)O + ammonia (N)                                 hydrolysis of the C(=O)-N bond                    0.058    0.073
CCC(O)CC(N)=O -> CCC=CC(N)=O + water (O)                                                 loss of water                                     0.536    0.015
CCC(O)CC(N)=O + chlorine (ClCl) -> NC(=O)CC(O)CCCl + hydrogen chloride (Cl)              chlorination of a saturated carbon                -1.223   -1.190
CCC(O)CC1CC1 + chlorine (ClCl) -> CCC(O)CC1CC1Cl + hydrogen chloride (Cl)                chlorination of a saturated carbon                -1.211   -1.193
CCC(O)CC1CC1 -> CCC=CC1CC1 + water (O)                                                   loss of water                                     0.486    -0.024
CCC(O)CC1CC1 -> CCC(=O)CC1CC1 + hydrogen ([H][H])                                        loss of hydrogen from the alcohol                 0.628    0.216
CCC(O)CC1CC1 -> CC=CCC1CC1 + water (O)                                                   loss of water                                     0.467    -0.045
CCC(O)CC1CC1 + methane (C) -> methylcyclopropane (CC1CC1) + CCC(C)O                      exchange of groups with methane                   0.157    0.058
CCC(O)CC1CC1 + methane (C) -> ethylcyclopropane (CCC1CC1) + 1-propanol (CCCO)            exchange of groups with methane                   0.331    0.220
CCC(O)CC1CC1 + hydrogen ([H][H]) -> CCCCC(O)CC                                           opening of the three-membered ring with hydrogen  -1.486   -1.174
CCC(O)CC1CC1 + chlorine (ClCl) -> CC(Cl)C(O)CC1CC1 + hydrogen chloride (Cl)              chlorination of a saturated carbon                -1.373   -1.344
CCC(O)CCO -> CCC(=O)CCO + hydrogen ([H][H])                                              loss of hydrogen from the alcohol                 0.530    0.131
CCC(O)CCO -> CCC(O)CC=O + hydrogen ([H][H])                                              loss of hydrogen from the alcohol                 0.688    0.312
CCC(O)CCO -> CC=CCCO + water (O)                                                         loss of water                                     0.437    -0.072
CCC(O)CCO + methane (C) -> CCC(O)CC + methanol (CO)                                      exchange of groups with methane                   0.307    0.198
CCC(O)CCO + chlorine (ClCl) -> CC(Cl)C(O)CCO + hydrogen chloride (Cl)                    chlorination of a saturated carbon                -1.402   -1.368
CCC(O)CCO + chlorine (ClCl) -> CCC(O)CC(O)Cl + hydrogen chloride (Cl)                    chlorination of a saturated carbon                -1.482   -1.451
CCC(O)CCO + methane (C) -> 2 1-propanol (CCCO)                                           exchange of groups with methane                   0.358    0.234
CCC(O)CCO -> C=CC(O)CC + water (O)                                                       loss of water                                     0.437    -0.065
CCC(O)CN=[N+]=[N-] + methane (C) -> ethane (CC) + CC(O)CN=[N+]=[N-]                      exchange of groups with methane                   0.113    0.076
CCC(O)CN=[N+]=[N-] -> CCC=CN=[N+]=[N-] + water (O)                                       loss of water                                     0.389    -0.108
CCC(O)CN=[N+]=[N-] + chlorine (ClCl) -> CCC(O)C(Cl)N=[N+]=[N-] + hydrogen chloride (Cl)  chlorination of a saturated carbon                -1.306   -1.256
CCC(O)CN=[N+]=[N-] + acetylene (C#C) -> CCC(O)Cn1ccnn1                                   addition of acetylene to the azide                -2.904   -2.337
CCC(O)CN=[N+]=[N-] -> CCC(=O)CN=[N+]=[N-] + hydrogen ([H][H])                            loss of hydrogen from the alcohol                 0.723    0.326
CCC(O)CN=[N+]=[N-] -> CC=CCN=[N+]=[N-] + water (O)                                       loss of water                                     0.474    -0.031
CCC(O)CN=[N+]=[N-] + chlorine (ClCl) -> [N-]=[N+]=NCC(O)CCCl + hydrogen chloride (Cl)    chlorination of a saturated carbon                -1.255   -1.231
CCC(O)CN=[N+]=[N-] + hydrogen ([H][H]) -> CCC(O)CN + nitrogen (N#N)                      reduction of the azide with hydrogen              -3.360   -3.424
CCC(O)COC + methane (C) -> 1-propanol (CCCO) + CCOC                                      exchange of groups with methane                   0.347    0.243
CCC(O)COC -> CCC=COC + water (O)                                                         loss of water                                     0.399    -0.081
CCC(O)COC + methane (C) -> ethane (CC) + COCC(C)O                                        exchange of groups with methane                   0.110    0.075
CCC(O)COC + chlorine (ClCl) -> COCC(O)C(C)Cl + hydrogen chloride (Cl)                    chlorination of a saturated carbon                -1.345   -1.308
CCC(O)COC -> CC=CCOC + water (O)                                                         loss of water                                     0.536    0.034
CCC(O)COC + chlorine (ClCl) -> CCC(O)COCCl + hydrogen chloride (Cl)                      chlorination of a saturated carbon                -1.378   -1.350
CCC(O)COC -> CCC(=O)COC + hydrogen ([H][H])                                              loss of hydrogen from the alcohol                 0.728    0.321